Calculated bonds broken and formed (isolated molecules, 298.15 K, bond dissociation enthalpies in kJ/mol, from a machine-learned potential, ±2 kJ/mol)

CC(C)c1ccc(CCO)o1 + hydrogen fluoride, F → CC(C)c1ccc(F)o1 + ethanol, CCO; broken C-C in CC(C)c1ccc(CCO)o1 473, F-H in hydrogen fluoride, F 570; formed C-F in CC(C)c1ccc(F)o1 545, C-H in ethanol, CCO 426; ΔH 1043 - 971 = 72 kJ/mol

CCCC(=S)CCl + methane, C → CC(C)CC(=S)CCl + hydrogen, [H][H]; broken C-H in CCCC(=S)CCl 410, C-H in methane, C 438; formed C-C in CC(C)CC(=S)CCl 369, H-H in hydrogen, [H][H] 435; ΔH 848 - 804 = 44 kJ/mol

O=COc1ccccc1 + water, O → O=COc1cccc(O)c1 + hydrogen, [H][H]; broken C-H in O=COc1ccccc1 473, O-H in water, O 496; formed C-O in O=COc1cccc(O)c1 467, H-H in hydrogen, [H][H] 435; ΔH 969 - 902 = 67 kJ/mol

CC(C)CSCC=O + hydrogen sulfide, S → CC(C)CSCS + formaldehyde, C=O; broken C-C in CC(C)CSCC=O 319, S-H in hydrogen sulfide, S 380; formed C-S in CC(C)CSCS 280, C-H in formaldehyde, C=O 368; ΔH 699 - 648 = 51 kJ/mol